**Electron affinities of radicals (computed, isolated molecules, 298.15 K, machine-learned potential, ±2 kJ/mol)**

radical: anion | electron affinity (kJ/mol)
CC(C)c1ccncc1C[O]: CC(C)c1ccncc1C[O-] | 230.7